# Deprotonation enthalpies, calculated (isolated molecules, 298.15 K, ±0.5 kcal/mol)

## COc1ccnc(C(=O)O)n1

ion formed: atom | deprotonation enthalpy (kcal/mol)
COc1ccnc(C(=O)[O-])n1: O | 344.3

## COc1ccnc(CC(=O)O)n1

COc1ccnc([CH-]C(=O)O)n1: C | 337.9
COc1ccnc(CC(=O)[O-])n1: O | 342.0